Calculated proton affinities (isolated molecules, 298.15 K, from a machine-learned potential, ±0.5 kcal/mol):

OB(O)C=CCBr:

ion formed: atom, proton affinity (kcal/mol)
- OB([OH2+])C=CCBr: O, 187.5

NCC=C=CC1CCC1:

- [NH3+]CC=C=CC1CCC1: N, 221.7

CCc1cccc(S(=O)(=O)NCF)c1:

- CCc1cccc(S(=O)(=[OH+])NCF)c1: O, 193.6

C=Cc1coc(Br)n1:

- C=Cc1coc(Br)[nH+]1: N, 209.9

COC1CCN(CO)C(=O)C1:

- COC1CCN(CO)C(=[OH+])C1: O, 218.8
- C[OH+]C1CCN(CO)C(=O)C1: O, 204.6